Bond dissociation enthalpies (computed, isolated molecules, 298.15 K, ±1.9 kJ/mol):

**CCC(C)COC**

bond	radicals formed	bond dissociation enthalpy (kJ/mol)
C-O	CCC(C)C[O] + [CH3]	348.3
C-C	C[CH]CC + [CH2]OC	354.8
C-O	[CH2]C(C)CC + C[O]	360.0
C-C	[CH2]C + C[CH]COC	367.4
C-C	[CH3] + [CH2]C(C)COC	372.4
C-C	CC[CH]COC + [CH3]	373.1
C-H	CCC(C)[CH]OC + [H]	398.4
C-H	[CH2]OCC(C)CC + [H]	401.8
C-H	CC[C](C)COC + [H]	408.7
C-H	C[CH]C(C)COC + [H]	412.7
C-H	[CH2]CC(C)COC + [H]	421.5
C-H	[CH2]C(CC)COC + [H]	424.6

**CC(=O)SCC1CC1**

bond	radicals formed	bond dissociation enthalpy (kJ/mol)
C-S	CC(=O)[S] + [CH2]C1CC1	314.9
C-S	C[C]=O + [S]CC1CC1	317.4
C-C	[CH3] + O=[C]SCC1CC1	348.8
C-C	[CH2]SC(C)=O + [CH]1CC1	390.5
C-H	CC(=O)S[CH]C1CC1 + [H]	391.1
C-H	[CH2]C(=O)SCC1CC1 + [H]	406.6
C-H	CC(=O)SC[C]1CC1 + [H]	442.8
C-H	CC(=O)SCC1[CH]C1 + [H]	455.2

**C=CCC(=N)OCCF**

bond	radicals formed	bond dissociation enthalpy (kJ/mol)
C-C	[CH2]C=C + N=[C]OCCF	337.9
C-O	C=CCC(=N)[O] + [CH2]CF	340.6
C-H	C=C[CH]C(=N)OCCF + [H]	346.3
C-C	[CH2]OC(=N)CC=C + [CH2]F	380.1
C-C	[CH]=C + [CH2]C(=N)OCCF	397.3
C-H	C=CCC(=N)O[CH]CF + [H]	407.2
C-H	C=CCC(=N)OC[CH]F + [H]	415.9
N-H	C=CCC(=[N])OCCF + [H]	416.0
C-O	C=CC[C]=N + [O]CCF	418.4
C-H	C=[C]CC(=N)OCCF + [H]	453.7
C-H	[CH]=CCC(=N)OCCF + [H]	468.5
C-F	[CH2]COC(=N)CC=C + [F]	471.2

**NCC([SiH3])=C=O**

bond	radicals formed	bond dissociation enthalpy (kJ/mol)
C-N	[NH2] + [CH2]C([SiH3])=C=O	321.6
C-C	[CH2]N + O=C=[C][SiH3]	339.8
C-H	N[CH]C([SiH3])=C=O + [H]	362.3
Si-H	NCC([SiH2])=C=O + [H]	378.4
C-Si	NC[C]=C=O + [SiH3]	393.2
N-H	[NH]CC([SiH3])=C=O + [H]	423.0

**NCC=CCF**

bond	radicals formed	bond dissociation enthalpy (kJ/mol)
C-N	[NH2] + [CH2]C=CCF	297.5
C-H	N[CH]C=CCF + [H]	321.0
C-H	NCC=C[CH]F + [H]	354.2
C-C	[CH2]N + [CH]=CCF	394.6
C-F	[CH2]C=CCN + [F]	407.9
N-H	[NH]CC=CCF + [H]	418.2
C-C	[CH]=CCN + [CH2]F	428.9
C-H	NC[C]=CCF + [H]	453.3
C-H	NCC=[C]CF + [H]	460.9

**CC(C)CC1CN1**

bond	radicals formed	bond dissociation enthalpy (kJ/mol)
C-C	C[CH]C + [CH2]C1CN1	354.3
C-C	[CH3] + C[CH]CC1CN1	369.5
N-H	CC(C)CC1C[N]1 + [H]	394.9
C-C	[CH2]C(C)C + [CH]1CN1	402.8
C-H	C[C](C)CC1CN1 + [H]	405.8
C-H	CC(C)[CH]C1CN1 + [H]	406.8
C-H	[CH2]C(C)CC1CN1 + [H]	425.1
C-H	CC(C)C[C]1CN1 + [H]	431.7
C-H	CC(C)CC1[CH]N1 + [H]	438.5

**CSC1CCCCN1**

bond	radicals formed	bond dissociation enthalpy (kJ/mol)
C-S	C[S] + [CH]1CCCCN1	281.0
C-S	[CH3] + [S]C1CCCCN1	306.5
C-H	CS[C]1CCCCN1 + [H]	369.2
C-H	CSC1CCC[CH]N1 + [H]	385.6
C-H	[CH2]SC1CCCCN1 + [H]	388.4
N-H	CSC1CCCC[N]1 + [H]	401.9
C-H	CSC1C[CH]CCN1 + [H]	413.6
C-H	CSC1[CH]CCCN1 + [H]	414.0
C-H	CSC1CC[CH]CN1 + [H]	417.8

**CPc1ccc(C)cc1**

bond	radicals formed	bond dissociation enthalpy (kJ/mol)
C-P	[CH3] + Cc1ccc([PH])cc1	285.5
P-H	C[P]c1ccc(C)cc1 + [H]	319.4
C-P	C[PH] + Cc1cc[c]cc1	354.0
C-H	[CH2]c1ccc(PC)cc1 + [H]	373.7
C-H	[CH2]Pc1ccc(C)cc1 + [H]	408.0
C-C	CPc1cc[c]cc1 + [CH3]	432.4
C-H	CPc1[c]cc(C)cc1 + [H]	467.4
C-H	CPc1c[c]c(C)cc1 + [H]	469.6